Calculated geometry and vibrations (gas phase, Å, at the energy minimum):

CC(C)(CC(=O)[C@H]1CCc2cnncc21)c1ccccc1C#N, C19H19N3O

42
CC(C)(CC(=O)[C@H]1CCc2cnncc21)c1ccccc1C#N C19H19N3O
C -0.3326 -1.0651 1.3334
C -1.8758 0.6220 2.6360
C 0.5110 0.2172 -2.9912
H -2.1939 0.2444 3.6048
C -2.8827 1.6346 2.0412
H 3.6844 -1.8267 0.4836
H 1.6591 -2.9227 -3.4307
H 3.3534 0.8904 1.6275
H 3.0650 -1.4386 2.0829
C -2.2085 -0.3545 -0.9788
N 0.2111 2.6833 -0.6340
C 1.8422 -1.7879 -1.6271
C 0.7807 -0.9770 -3.6370
C 0.8270 -0.0925 1.4050
H 1.1639 -0.0703 2.4478
H -1.7441 -1.2954 -1.2465
C 1.5921 -0.5974 -0.9443
C 1.4488 -1.9793 -2.9471
H 2.5783 1.7088 0.2734
N -2.7061 0.3501 -1.9970
O -0.1998 -2.2249 1.0079
C -3.3761 1.9963 -0.5221
H -0.9185 1.1184 2.7796
H -2.3412 -1.3890 1.8717
H 0.4616 -1.1238 -4.6581
C 3.0203 0.7690 0.5957
C 2.0392 -0.4103 0.5071
H 2.1502 -2.5278 1.0410
C -2.8734 1.3085 0.5764
C -1.7316 -0.5242 1.6052
H 0.4553 0.9097 1.1958
H -2.6011 2.6668 2.2418
C 2.7728 -1.6384 1.0512
H -3.8851 1.4841 2.4461
C 0.5441 1.6677 -1.0831
H 2.3425 -2.5953 -1.1174
H -3.8581 2.9603 -0.4304
H -0.0350 1.0049 -3.4893
C 0.9127 0.4075 -1.6649
C -2.2629 0.0988 0.3336
N -3.2853 1.5287 -1.7678
H 3.8960 0.5695 -0.0219

Harmonic vibrations (cm^-1): 18, 32, 42, 61, 72, 96, 117, 150, 158, 163, 184, 209, 227, 239, 253, 280, 335, 342, 357, 379, 386, 395, 409, 419, 438, 473, 485, 521, 535, 539, 572, 588, 611, 613, 636, 684, 711, 760, 766, 775, 790, 805, 842, 879, 885, 891, 896, 915, 944, 955, 963, 967, 975, 987, 1008, 1014, 1031, 1041, 1062, 1068, 1101, 1143, 1150, 1161, 1164, 1178, 1186, 1191, 1213, 1214, 1229, 1244, 1249, 1284, 1294, 1301, 1304, 1308, 1319, 1324, 1354, 1366, 1390, 1403, 1426, 1466, 1478, 1486, 1495, 1497, 1503, 1511, 1512, 1521, 1533, 1607, 1613, 1620, 1646, 1758, 2268, 3019, 3035, 3039, 3049, 3064, 3083, 3103, 3104, 3107, 3109, 3132, 3140, 3154, 3178, 3188, 3190, 3204, 3217, 3232
Zero-point energy: 899.1 kJ/mol
Entropy at 298.15 K (vibrations below 60 cm^-1 counted as 60): 602.6 J/(mol K)
Rotational constants (GHz): 0.400, 0.269, 0.215

CC(C)(CC(=O)CN)C1CNNC1, C9H19N3O

32
CC(C)(CC(=O)CN)C1CNNC1 C9H19N3O
H 3.5525 -2.2708 2.0036
H 0.2134 2.4581 -0.4611
N -1.1459 1.7809 -2.8302
O 2.3911 -0.5224 0.4043
H 0.7524 2.0345 -3.2694
C 0.3518 0.2659 1.3686
H -2.6627 0.9882 -0.1418
C -0.7148 0.0980 0.2594
H 0.7377 1.2860 1.3476
C -1.2393 -1.3389 0.2729
H -1.6200 -1.6048 1.2608
H 2.5696 -3.2140 1.1523
H -2.3012 0.7658 1.5640
H -0.7752 -0.2542 -3.0875
H 1.6425 1.7338 -1.1939
C -0.1047 0.4009 -1.1241
C 1.5302 -0.6743 1.2458
H 0.6381 -2.3347 2.2389
N 0.1325 2.3566 -2.5363
H 1.6802 -1.3648 3.2380
H -0.4573 -2.0505 0.0018
H -2.0553 -1.4609 -0.4388
H -1.5390 2.0792 0.6737
H 0.6490 -0.3620 -1.3159
N 2.6721 -2.7674 2.0545
C 1.6004 -1.8176 2.2450
H -1.8168 2.3305 -2.3069
C -1.1153 0.4125 -2.2951
H -0.1339 0.1114 2.3356
C -1.8680 1.0431 0.6021
C 0.5575 1.7883 -1.2509
H -2.1216 0.1036 -2.0170

Harmonic vibrations (cm^-1): 37, 50, 59, 84, 120, 140, 188, 199, 228, 252, 286, 295, 302, 310, 346, 377, 406, 448, 478, 551, 633, 671, 729, 758, 799, 851, 865, 899, 904, 921, 926, 941, 953, 973, 992, 1006, 1020, 1042, 1070, 1089, 1108, 1126, 1142, 1168, 1193, 1221, 1237, 1254, 1288, 1299, 1311, 1320, 1349, 1360, 1382, 1396, 1397, 1407, 1424, 1437, 1460, 1481, 1492, 1497, 1505, 1514, 1517, 1522, 1529, 1679, 1766, 3023, 3027, 3034, 3036, 3047, 3053, 3074, 3079, 3093, 3096, 3105, 3106, 3113, 3118, 3122, 3494, 3505, 3514, 3580
Zero-point energy: 754.8 kJ/mol
Entropy at 298.15 K (vibrations below 60 cm^-1 counted as 60): 497.6 J/(mol K)
Rotational constants (GHz): 1.469, 0.455, 0.407

CC(C)(CC(=O)NC(F)(F)F)c1ncc2ccccc2n1, C14H14F3N3O

35
CC(C)(CC(=O)NC(F)(F)F)c1ncc2ccccc2n1 C14H14F3N3O
F -1.9989 -3.1531 -1.8786
C -2.8037 -2.6933 -0.9183
N 1.3551 0.6937 -0.0646
F -4.0485 -2.9682 -1.2868
N -2.6072 -1.3346 -0.6331
H 5.2746 -0.2007 1.9982
C -0.7161 1.2431 -1.1704
C -2.2403 1.0140 -1.1133
H 3.9595 0.7270 0.1114
C 3.5466 -0.8682 3.1085
C -2.7030 -0.3462 -1.5908
H -2.6060 1.2035 -0.1045
C 2.0667 0.1795 0.9714
C 0.0459 0.5921 -0.0216
H -0.2506 -0.3332 -2.6045
C -0.4801 2.7559 -1.0533
H 1.6703 -1.4232 3.9742
N -0.6636 -0.0029 0.9831
H -0.9546 3.2674 -1.8905
C 1.4234 -0.4327 2.0680
C -0.1517 0.7480 -2.5043
H 4.1382 -1.2663 3.9198
H -0.9027 3.1473 -0.1266
H -2.7026 1.7280 -1.7922
H 0.5865 2.9698 -1.0677
C 3.4793 0.2583 0.9578
H -0.5469 -0.9693 2.7870
O -3.1229 -0.5535 -2.7058
F -2.5368 -3.3900 0.1937
C 4.1953 -0.2577 2.0069
C 2.1807 -0.9564 3.1422
H 0.9015 1.0060 -2.5802
H -2.1097 -1.1004 0.2185
H -0.6973 1.2089 -3.3272
C 0.0197 -0.4930 1.9935

Harmonic vibrations (cm^-1): 12, 25, 40, 50, 77, 104, 132, 153, 172, 190, 204, 233, 258, 281, 293, 308, 360, 375, 385, 413, 424, 430, 476, 482, 525, 532, 548, 557, 584, 613, 627, 653, 670, 726, 739, 774, 779, 800, 828, 856, 886, 896, 909, 939, 964, 966, 967, 980, 990, 1010, 1017, 1030, 1044, 1126, 1143, 1157, 1181, 1199, 1212, 1217, 1242, 1246, 1276, 1293, 1312, 1324, 1345, 1349, 1364, 1398, 1415, 1422, 1446, 1476, 1486, 1488, 1499, 1505, 1524, 1525, 1563, 1605, 1628, 1670, 1790, 3032, 3042, 3069, 3109, 3117, 3128, 3133, 3142, 3151, 3182, 3192, 3208, 3215, 3477
Zero-point energy: 705.3 kJ/mol
Entropy at 298.15 K (vibrations below 60 cm^-1 counted as 60): 576.9 J/(mol K)
Rotational constants (GHz): 0.508, 0.196, 0.159

CC(C)(CC(=O)N[C@H]1CCCCCO1)c1nnns1, C12H20N4O2S

39
CC(C)(CC(=O)N[C@H]1CCCCCO1)c1nnns1 C12H20N4O2S
C -0.1435 -1.7394 -0.7306
H -2.2627 -1.5189 -0.4950
C 0.8706 -3.8218 0.3084
H 1.2972 4.7384 -0.2920
H 1.0029 3.4939 -2.4630
H -0.7212 3.8474 -2.3748
C -1.2826 2.4441 -0.0486
C 0.0701 2.9701 -0.5791
C 0.0434 3.1227 -2.0981
C 0.3568 4.3265 0.0744
H -0.2901 -1.2805 -1.7090
H -0.1986 2.1832 -2.5907
H 1.1272 -4.8609 0.0948
O -1.9678 0.7735 -1.6338
N 1.2745 1.5585 1.0675
O -1.5411 -2.0807 1.2779
C -0.3686 -2.3882 2.0306
H -0.8703 0.3395 1.2755
C -1.3646 -1.3501 0.0969
H -1.2824 2.5080 1.0391
H -0.4433 5.0237 -0.1735
H -0.6850 -2.3827 3.0724
C 0.0628 -3.2477 -0.8536
N 2.9984 0.4980 0.1296
H 0.3955 -1.6126 1.9136
H 0.5972 -3.4551 -1.7814
H -0.6689 -4.4526 1.6835
H 0.7527 -1.2835 -0.3002
H 0.4180 4.2287 1.1566
N 2.3183 0.7072 1.1944
H 1.8161 -3.2741 0.3672
C 1.1574 2.0143 -0.1592
N -1.3334 0.0718 0.4225
C -1.5737 1.0264 -0.5024
H 0.8707 -4.0743 2.4417
S 2.3691 1.3666 -1.1562
H -0.9049 -3.7505 -0.9291
C 0.1736 -3.7579 1.6622
H -2.0697 3.0888 -0.4383

Harmonic vibrations (cm^-1): 21, 30, 33, 45, 73, 90, 123, 167, 175, 195, 212, 225, 252, 257, 282, 290, 304, 328, 340, 357, 394, 419, 440, 447, 486, 517, 534, 551, 572, 614, 644, 677, 694, 741, 757, 780, 833, 852, 873, 882, 914, 936, 938, 965, 972, 993, 1001, 1028, 1033, 1040, 1052, 1058, 1107, 1120, 1124, 1142, 1149, 1184, 1213, 1216, 1239, 1256, 1263, 1274, 1288, 1304, 1313, 1330, 1348, 1359, 1379, 1388, 1398, 1403, 1406, 1409, 1420, 1427, 1449, 1477, 1482, 1490, 1491, 1495, 1497, 1500, 1511, 1518, 1520, 1550, 1725, 3016, 3018, 3030, 3032, 3033, 3036, 3037, 3064, 3070, 3079, 3084, 3086, 3096, 3101, 3110, 3117, 3122, 3130, 3137, 3614
Zero-point energy: 859.0 kJ/mol
Entropy at 298.15 K (vibrations below 60 cm^-1 counted as 60): 580.9 J/(mol K)
Rotational constants (GHz): 0.563, 0.258, 0.220

CC(C)(CC(=O)N[C@H]1CCNCO1)c1ncccn1, C13H20N4O2

39
CC(C)(CC(=O)N[C@H]1CCNCO1)c1ncccn1 C13H20N4O2
H -2.2386 1.2737 3.1624
H 2.0011 -1.9276 0.4691
C -1.2698 -0.4002 2.2810
C -0.5028 -1.7601 -2.3253
H 3.2941 -1.5789 -1.6342
H -1.0612 -0.7936 3.2754
H -1.3612 1.5392 0.2460
C -1.1720 -0.7307 -2.9704
H 3.4365 0.0382 -2.3432
H 1.5141 1.8290 0.3204
C -2.1065 1.6073 1.0420
H 4.3144 -0.3539 -0.8598
C 3.3856 -0.5175 -1.4066
C -2.9283 -0.5720 0.5888
C 2.1706 -0.8832 0.7303
H -1.1567 1.4123 -3.1959
N 0.5468 -1.5443 -1.5344
H -0.2968 -1.4496 0.7275
O 1.4181 0.2442 2.7174
C -0.6889 0.5470 -2.7440
C 2.3752 1.4370 -0.2188
H -0.8167 -2.7906 -2.4367
H -0.5935 1.6026 2.6100
C 1.1340 -0.4088 1.7254
H -4.0254 0.9544 1.2872
H 3.1383 -0.7936 1.2205
H -2.0256 -0.9143 -3.6041
H -2.1980 -0.7145 -0.2126
H -2.4002 2.6522 1.1235
C -1.5249 1.1009 2.3540
N -3.2681 0.8160 0.6287
N -0.1509 -0.7114 1.3967
H -3.8098 -1.1727 0.3858
H 2.5024 2.0305 -1.1208
O -2.4013 -1.0996 1.8141
N 0.3675 0.7868 -1.9639
H 3.2536 1.5553 0.4154
C 2.1983 -0.0385 -0.5600
C 0.9467 -0.2708 -1.3909

Harmonic vibrations (cm^-1): 21, 36, 49, 58, 81, 110, 142, 151, 197, 214, 240, 251, 258, 270, 286, 321, 343, 384, 398, 401, 416, 454, 481, 496, 519, 543, 557, 587, 641, 646, 705, 740, 781, 816, 819, 835, 859, 882, 901, 907, 936, 963, 969, 980, 1004, 1006, 1008, 1012, 1028, 1041, 1051, 1081, 1093, 1110, 1122, 1156, 1184, 1187, 1188, 1203, 1223, 1245, 1255, 1272, 1288, 1305, 1338, 1353, 1355, 1364, 1382, 1386, 1398, 1404, 1424, 1425, 1456, 1468, 1480, 1484, 1486, 1494, 1498, 1503, 1505, 1511, 1520, 1528, 1607, 1623, 1738, 3031, 3035, 3043, 3046, 3049, 3068, 3078, 3106, 3111, 3120, 3121, 3122, 3128, 3135, 3138, 3172, 3178, 3223, 3513, 3608
Zero-point energy: 876.0 kJ/mol
Entropy at 298.15 K (vibrations below 60 cm^-1 counted as 60): 560.9 J/(mol K)
Rotational constants (GHz): 0.512, 0.369, 0.272